Computed positions (Å) and forces (eV/Å, ±0.009), one bond to hydrogen stretched or pressed. Atoms in the order of the SMILES, hydrogens last

molecule	bond	relaxed length (Å)	length (Å)	force on H, away from its neighbour (eV/Å)	energy above the relaxed shape (eV)
C(=CCc1ccccc1)=Cc1cccs1	C3–H17	1.090	1.003	3.693	0.148
C/C=C/C=C\c1ccco1	C5–H17	1.083	1.191	-2.768	0.166
C=C(CO/C=C/CC#N)Cc1ccccc1	C14–H29	1.081	0.994	3.933	0.157
CC#CCP(=O)(OC)OC	C1–H11	1.089	1.002	3.760	0.151
NCC(N)(O)CN	C6–H15	1.090	0.959	6.370	0.366
O=[N+]([O-])NC/C=C/CC(F)(F)F	C5–H15	1.086	1.304	-4.024	0.534

## C(=CCc1ccccc1)=Cc1cccs1

27
positions, forces
C -1.233 1.164 -1.207 0.002 -0.031 0.004
C -1.188 -0.098 -1.544 0.041 -0.018 -0.077
C -1.730 -1.218 -0.691 1.554 -1.357 -2.800
C -0.633 -2.157 -0.252 0.018 -0.055 -0.076
C -0.579 -3.468 -0.717 0.030 -0.016 0.012
C 0.446 -4.323 -0.318 -0.051 -0.026 -0.042
C 1.429 -3.870 0.552 0.043 -0.022 0.017
C 1.384 -2.560 1.020 -0.001 0.023 0.020
C 0.362 -1.710 0.618 0.013 -0.005 0.030
C -1.249 2.425 -0.836 -0.014 0.031 -0.005
C -0.203 3.071 -0.053 0.007 -0.024 0.001
C -0.167 4.379 0.356 -0.031 0.031 -0.003
C 0.993 4.692 1.112 0.008 -0.023 -0.009
C 1.819 3.616 1.265 -0.007 -0.007 -0.002
S 1.195 2.220 0.490 0.001 0.006 -0.003
H -0.709 -0.377 -2.477 0.001 0.012 0.000
H -2.192 -0.826 0.108 -1.681 1.445 2.954
H -2.474 -1.777 -1.261 0.041 -0.020 -0.049
H -1.345 -3.826 -1.393 0.004 0.005 0.005
H 0.473 -5.339 -0.688 0.004 0.028 0.013
H 2.226 -4.532 0.862 -0.013 0.017 -0.002
H 2.146 -2.200 1.698 -0.007 -0.007 -0.009
H 0.336 -0.689 0.978 0.003 0.009 -0.004
H -2.085 3.055 -1.123 0.009 -0.008 0.006
H -0.950 5.085 0.118 0.014 -0.015 0.005
H 1.206 5.667 1.521 0.002 0.024 0.011
H 2.759 3.567 1.786 0.007 0.005 0.002

## C/C=C/C=C\c1ccco1

20
positions, forces
C 0.523 1.099 -3.535 0.018 -0.050 -0.009
C -0.523 0.509 -2.650 -0.006 0.000 0.036
C -0.348 0.227 -1.349 0.038 0.014 -0.024
C -1.405 -0.345 -0.540 -0.147 -0.062 0.063
C -1.369 -0.672 0.769 -2.117 -0.989 0.984
C -0.293 -0.547 1.718 -0.091 -0.053 0.089
C -0.251 -0.882 3.042 0.014 -0.006 0.012
C 1.056 -0.549 3.510 -0.010 0.004 -0.008
C 1.713 -0.036 2.441 0.008 -0.001 0.021
O 0.912 -0.027 1.343 0.005 0.020 -0.058
H 0.197 2.055 -3.945 -0.012 0.028 -0.009
H 0.731 0.445 -4.384 -0.001 0.011 0.014
H 1.452 1.258 -2.991 0.002 0.004 0.005
H -1.489 0.301 -3.099 -0.008 -0.001 -0.009
H 0.606 0.428 -0.884 0.006 0.003 0.002
H -2.339 -0.532 -1.058 0.014 0.006 -0.007
H -2.355 -1.136 1.249 2.301 1.077 -1.100
H -1.059 -1.315 3.604 -0.008 0.000 0.002
H 1.452 -0.672 4.501 0.004 0.001 0.002
H 2.705 0.351 2.300 -0.010 -0.008 -0.004

## C=C(CO/C=C/CC#N)Cc1ccccc1

31
positions, forces
C -1.436 0.251 -2.649 -0.015 0.008 0.008
C -0.758 1.053 -1.830 -0.011 -0.007 0.009
C -1.419 1.770 -0.681 -0.001 0.023 -0.005
O -2.649 1.198 -0.268 -0.001 -0.026 0.013
C -2.565 0.107 0.532 -0.019 0.037 -0.024
C -1.463 -0.525 0.938 0.007 -0.016 0.009
C -1.545 -1.733 1.827 -0.006 -0.016 0.000
C -0.761 -1.561 3.055 0.007 0.003 0.015
N -0.123 -1.421 4.009 -0.008 -0.001 -0.016
C 0.725 1.293 -1.963 0.004 0.004 -0.002
C 1.471 0.549 -0.879 -0.001 0.030 0.000
C 1.927 1.201 0.265 0.005 0.018 0.015
C 2.494 0.484 1.315 -0.036 0.025 -0.062
C 2.623 -0.896 1.225 -1.483 1.960 -2.868
C 2.197 -1.554 0.074 -0.028 0.074 -0.039
C 1.621 -0.835 -0.966 0.000 -0.059 -0.027
H -0.945 -0.239 -3.478 0.010 -0.008 -0.014
H -2.490 0.064 -2.501 0.008 0.003 0.001
H -1.665 2.788 -0.985 0.005 -0.013 0.007
H -0.737 1.833 0.171 -0.002 0.001 -0.002
H -3.554 -0.218 0.829 0.004 -0.001 0.002
H -0.475 -0.218 0.631 0.007 0.001 -0.004
H -2.578 -1.945 2.103 0.014 0.004 0.001
H -1.154 -2.616 1.317 -0.004 0.009 0.003
H 1.055 0.961 -2.947 0.003 -0.002 0.004
H 0.942 2.362 -1.886 0.001 -0.005 0.000
H 1.826 2.277 0.342 -0.003 -0.002 -0.004
H 2.824 1.001 2.205 -0.003 -0.008 -0.007
H 3.013 -1.410 1.981 1.546 -2.038 2.987
H 2.305 -2.626 -0.006 0.000 -0.008 -0.001
H 1.262 -1.353 -1.846 0.000 0.011 0.002

## CC#CCP(=O)(OC)OC

21
positions, forces
C 1.673 -3.564 0.339 2.364 0.711 -2.546
C 1.545 -2.177 -0.098 0.047 0.021 -0.033
C 1.442 -1.034 -0.466 -0.001 -0.007 -0.005
C 1.272 0.347 -0.900 0.008 0.007 -0.025
P -0.397 0.930 -0.558 -0.029 -0.006 -0.025
O -1.472 0.269 -1.293 0.019 0.010 0.009
O -0.562 0.876 1.017 0.002 -0.007 0.001
C -1.259 -0.223 1.621 -0.001 0.014 0.035
O -0.201 2.472 -0.823 0.000 0.005 0.002
C -1.364 3.312 -0.797 -0.005 0.025 -0.004
H 1.001 -3.775 1.051 -2.526 -0.781 2.673
H 2.665 -3.753 0.743 0.063 0.012 -0.051
H 1.507 -4.245 -0.494 0.059 0.028 -0.035
H 1.972 1.008 -0.387 0.002 0.006 0.000
H 1.439 0.444 -1.974 -0.008 -0.001 0.024
H -1.629 0.134 2.577 0.004 -0.010 -0.012
H -0.570 -1.051 1.772 -0.002 0.003 -0.002
H -2.084 -0.537 0.988 -0.006 -0.006 -0.009
H -2.127 2.913 -1.461 0.008 0.003 0.006
H -1.044 4.291 -1.135 -0.005 -0.023 0.005
H -1.750 3.379 0.219 0.005 -0.003 -0.009

## NCC(N)(O)CN

18
positions, forces
N 1.489 1.359 -1.277 -0.011 -0.013 -0.001
C 0.380 1.327 -0.320 -0.001 -0.025 -0.011
C 0.025 -0.127 -0.043 -0.108 -0.046 -0.112
N 1.146 -0.774 0.601 0.001 -0.020 0.025
O -0.345 -0.740 -1.278 0.047 0.019 -0.017
C -1.193 -0.236 0.857 -1.243 -2.514 -5.349
N -1.499 -1.645 1.083 -0.004 -0.055 -0.081
H 2.369 1.254 -0.792 0.020 0.000 0.013
H 1.525 2.244 -1.759 0.000 0.022 -0.007
H 0.605 1.828 0.623 0.003 0.014 0.017
H -0.481 1.809 -0.780 -0.011 0.004 -0.008
H 0.827 -1.672 0.948 -0.002 0.005 -0.005
H 1.869 -0.959 -0.083 0.003 0.008 0.000
H 0.298 -0.415 -1.920 -0.007 -0.017 -0.002
H -0.988 0.173 1.700 1.356 2.688 5.614
H -2.007 0.324 0.386 -0.016 -0.041 -0.093
H -1.786 -2.065 0.208 -0.015 -0.023 0.014
H -2.264 -1.742 1.734 -0.012 -0.005 0.003

## O=[N+]([O-])NC/C=C/CC(F)(F)F

19
positions, forces
O -1.560 -3.231 1.716 0.002 0.000 0.033
N -1.795 -2.592 0.707 -0.003 -0.038 -0.094
O -1.818 -3.015 -0.434 0.016 -0.054 0.072
N -2.118 -1.257 0.898 -0.066 -0.019 -0.277
C -1.883 -0.374 -0.241 -1.724 -1.255 -2.647
C -0.432 -0.217 -0.579 -0.138 -0.106 -0.119
C 0.205 0.951 -0.517 -0.072 -0.005 0.009
C 1.654 1.119 -0.846 0.028 -0.026 0.008
C 2.445 1.633 0.330 0.008 -0.032 -0.008
F 3.732 1.803 0.010 -0.001 0.001 -0.004
F 1.982 2.815 0.758 -0.014 0.034 0.011
F 2.400 0.793 1.368 0.003 -0.003 0.002
H -1.708 -0.977 1.778 0.002 0.033 0.005
H -2.320 0.584 0.032 -0.091 -0.056 -0.107
H -2.557 -0.859 -1.246 2.056 1.503 3.115
H 0.098 -1.114 -0.877 0.004 -0.004 0.007
H -0.335 1.844 -0.221 0.002 0.008 -0.004
H 1.794 1.841 -1.651 -0.001 0.008 -0.011
H 2.100 0.174 -1.152 -0.010 0.013 0.007